Vibrations (computed, isolated molecules, harmonic):

**OC[C@@H](F)CCc1ccccc1, C10H13FO**

Vibrational wavenumbers, cm⁻¹: 32, 45, 55, 117, 157, 166, 231, 314, 353, 382, 411, 418, 463, 504, 529, 593, 629, 712, 759, 773, 823, 861, 882, 932, 955, 986, 989, 1006, 1019, 1051, 1067, 1096, 1100, 1121, 1134, 1172, 1199, 1201, 1225, 1237, 1256, 1316, 1334, 1359, 1372, 1376, 1407, 1414, 1448, 1476, 1488, 1500, 1502, 1534, 1633, 1654, 3017, 3034, 3053, 3075, 3088, 3106, 3110, 3164, 3174, 3186, 3195, 3208, 3830
Zero-point energy: 5.766 eV
Entropy at 298.15 K (vibrations below 60 cm^-1 counted as 60): 446.9 J/(mol K)
Rotational constants (GHz): 1.682, 0.485, 0.460

**CN(C)[C@@]12CCC[C@@]1(CNc1c[nH]nn1)C[C@@H]2O, C12H21N5O**

Vibrational wavenumbers, cm⁻¹: 24, 43, 57, 130, 137, 154, 192, 198, 208, 223, 246, 255, 262, 317, 340, 359, 362, 377, 396, 417, 455, 470, 486, 541, 542, 594, 618, 645, 682, 690, 708, 746, 764, 772, 798, 822, 852, 877, 895, 930, 951, 974, 985, 989, 1016, 1031, 1041, 1066, 1071, 1082, 1096, 1101, 1124, 1132, 1145, 1158, 1178, 1188, 1195, 1199, 1215, 1229, 1245, 1249, 1271, 1276, 1276, 1295, 1304, 1306, 1312, 1333, 1338, 1358, 1405, 1426, 1445, 1469, 1473, 1485, 1490, 1498, 1504, 1513, 1516, 1523, 1533, 1536, 1541, 1635, 2944, 2950, 3020, 3042, 3058, 3071, 3072, 3075, 3085, 3089, 3119, 3125, 3132, 3142, 3145, 3152, 3168, 3297, 3567, 3676, 3827
Zero-point energy: 9.241 eV
Entropy at 298.15 K (vibrations below 60 cm^-1 counted as 60): 535.0 J/(mol K)
Rotational constants (GHz): 1.004, 0.222, 0.212

**CN(C)[C@@]12CCC[C@@]1(CNc1c[nH]nn1)C[C@H]2O, C12H21N5O**

Vibrational wavenumbers, cm⁻¹: 23, 38, 59, 83, 129, 149, 195, 210, 220, 256, 272, 300, 311, 319, 339, 350, 373, 389, 405, 440, 469, 497, 515, 566, 603, 605, 628, 646, 672, 677, 708, 716, 747, 774, 800, 830, 851, 877, 902, 929, 940, 978, 987, 990, 1009, 1030, 1040, 1058, 1069, 1079, 1095, 1118, 1126, 1134, 1139, 1145, 1157, 1184, 1192, 1206, 1223, 1236, 1240, 1255, 1266, 1275, 1289, 1298, 1307, 1311, 1324, 1327, 1340, 1359, 1396, 1445, 1460, 1477, 1481, 1488, 1491, 1499, 1505, 1516, 1521, 1522, 1530, 1540, 1549, 1630, 2964, 2973, 3048, 3059, 3061, 3064, 3066, 3077, 3092, 3105, 3124, 3127, 3130, 3133, 3134, 3155, 3170, 3292, 3588, 3672, 3695
Zero-point energy: 9.260 eV
Entropy at 298.15 K (vibrations below 60 cm^-1 counted as 60): 532.5 J/(mol K)
Rotational constants (GHz): 1.011, 0.215, 0.203

**CN(C)[C@@]12CCC[C@]1(CNc1c[nH]nn1)C[C@@H]2O, C12H21N5O**

Vibrational wavenumbers, cm⁻¹: 32, 46, 58, 88, 106, 147, 155, 173, 221, 230, 239, 266, 269, 272, 288, 330, 334, 352, 366, 409, 460, 473, 484, 535, 545, 574, 589, 597, 671, 694, 703, 737, 748, 807, 837, 858, 886, 909, 926, 942, 954, 984, 1006, 1019, 1032, 1039, 1064, 1071, 1075, 1082, 1111, 1120, 1126, 1134, 1138, 1154, 1189, 1196, 1214, 1225, 1240, 1250, 1269, 1274, 1278, 1295, 1299, 1309, 1314, 1315, 1346, 1356, 1361, 1363, 1404, 1432, 1444, 1470, 1475, 1484, 1486, 1491, 1495, 1505, 1512, 1519, 1520, 1532, 1548, 1636, 2956, 2968, 2972, 3019, 3021, 3043, 3056, 3058, 3079, 3080, 3083, 3095, 3099, 3107, 3127, 3134, 3138, 3297, 3456, 3677, 3830
Zero-point energy: 9.224 eV
Entropy at 298.15 K (vibrations below 60 cm^-1 counted as 60): 546.5 J/(mol K)
Rotational constants (GHz): 0.777, 0.254, 0.238

**CN(C)[C@@]12CCC[C@]1(CNc1c[nH]nn1)C[C@H]2O, C12H21N5O**

Vibrational wavenumbers, cm⁻¹: 46, 58, 76, 101, 133, 158, 180, 184, 225, 239, 257, 270, 288, 297, 328, 330, 373, 392, 425, 447, 480, 497, 536, 574, 578, 587, 593, 622, 673, 686, 709, 722, 769, 821, 838, 856, 891, 920, 933, 942, 954, 968, 984, 1016, 1024, 1050, 1058, 1067, 1076, 1090, 1103, 1121, 1128, 1140, 1143, 1170, 1193, 1195, 1214, 1218, 1241, 1249, 1261, 1268, 1278, 1288, 1303, 1311, 1320, 1340, 1347, 1354, 1358, 1367, 1387, 1439, 1458, 1466, 1479, 1485, 1488, 1493, 1494, 1503, 1509, 1516, 1519, 1529, 1577, 1633, 2967, 2976, 3016, 3028, 3046, 3047, 3055, 3063, 3065, 3077, 3080, 3082, 3093, 3105, 3122, 3143, 3165, 3295, 3403, 3644, 3670
Zero-point energy: 9.258 eV
Entropy at 298.15 K (vibrations below 60 cm^-1 counted as 60): 529.8 J/(mol K)
Rotational constants (GHz): 0.745, 0.318, 0.296

**C[P@@](CC(C)(C)C)c1cncnc1, C10H17N2P**

Vibrational wavenumbers, cm⁻¹: 31, 43, 55, 128, 145, 168, 208, 222, 230, 239, 283, 296, 304, 326, 350, 396, 397, 407, 416, 449, 476, 638, 707, 715, 743, 759, 776, 832, 901, 907, 932, 944, 951, 958, 964, 1005, 1019, 1039, 1050, 1054, 1100, 1144, 1188, 1190, 1206, 1213, 1285, 1302, 1313, 1326, 1370, 1401, 1404, 1427, 1439, 1444, 1450, 1473, 1474, 1486, 1489, 1492, 1511, 1513, 1522, 1591, 1607, 3008, 3020, 3022, 3027, 3031, 3058, 3096, 3098, 3100, 3101, 3104, 3111, 3117, 3132, 3158, 3163, 3193
Zero-point energy: 6.966 eV
Entropy at 298.15 K (vibrations below 60 cm^-1 counted as 60): 496.2 J/(mol K)
Rotational constants (GHz): 1.104, 0.459, 0.403